Geometry and vibrations, calculated (gas phase, Å, at the energy minimum)

**C#CC/N=C\CCl, C5H6ClN**

Vibrational wavenumbers, cm⁻¹: 44, 71, 154, 220, 274, 316, 429, 496, 627, 648, 667, 777, 824, 922, 990, 992, 1014, 1081, 1199, 1251, 1283, 1358, 1400, 1462, 1504, 1709, 2175, 3029, 3092, 3109, 3129, 3157, 3461
Zero-point energy: 61.3 kcal/mol
Entropy at 298.15 K (vibrations below 60 cm^-1 counted as 60): 370.7 J/(mol K)
Rotational constants (GHz): 4.344, 1.093, 0.933

13
C#CC/N=C\CCl C5H6ClN
Cl -2.73 -1.03 -1.44
H -1.84 1.52 -0.82
H -0.50 -1.24 -0.72
C 1.32 -0.07 0.95
C -1.32 -0.59 -0.44
H -1.58 -0.78 0.60
C 1.33 0.56 -0.37
C 1.28 -0.58 2.05
H 2.21 1.18 -0.46
H 1.26 -1.02 3.01
N 0.16 1.41 -0.60
H 1.40 -0.22 -1.14
C -0.99 0.87 -0.64

**C#CC/N=C/CN, C5H8N2**

Vibrational wavenumbers, cm⁻¹: 54, 82, 140, 201, 242, 283, 322, 388, 517, 644, 667, 700, 808, 897, 947, 960, 1000, 1029, 1075, 1167, 1194, 1255, 1357, 1386, 1391, 1397, 1475, 1488, 1680, 1730, 2182, 2994, 2997, 3034, 3068, 3080, 3465, 3503, 3574
Zero-point energy: 77.7 kcal/mol
Entropy at 298.15 K (vibrations below 60 cm^-1 counted as 60): 373.1 J/(mol K)
Rotational constants (GHz): 6.936, 1.164, 1.086

15
C#CC/N=C/CN C5H8N2
H -0.44 2.45 0.37
H 2.46 -1.78 3.24
C 2.07 -1.66 2.26
H 0.40 -2.17 -0.41
N 0.41 -0.04 -0.31
H -1.39 -1.00 -0.64
H 1.89 -1.36 -0.91
C -0.83 -0.06 -0.54
C 1.63 -1.51 1.15
H -2.13 1.19 -1.66
H -0.16 2.47 -1.21
H -2.44 1.17 0.05
N -0.91 2.45 -0.53
C -1.63 1.20 -0.68
C 1.07 -1.34 -0.19

**C#CC/N=C\COC, C6H9NO**

Vibrational wavenumbers, cm⁻¹: 41, 54, 97, 163, 176, 233, 300, 322, 404, 437, 548, 639, 643, 663, 810, 946, 992, 1003, 1026, 1066, 1096, 1179, 1189, 1239, 1256, 1270, 1350, 1359, 1415, 1478, 1500, 1501, 1506, 1520, 1718, 2176, 2964, 2998, 3011, 3021, 3056, 3102, 3131, 3148, 3465
Zero-point energy: 87.5 kcal/mol
Entropy at 298.15 K (vibrations below 60 cm^-1 counted as 60): 398.9 J/(mol K)
Rotational constants (GHz): 3.578, 1.077, 0.896

17
C#CC/N=C\COC C6H9NO
C -2.17 -1.94 0.10
H 0.23 2.07 0.48
H -0.29 -0.29 -0.64
H 1.20 -1.19 1.72
H 1.87 2.69 0.66
H -2.09 -1.83 -0.99
C 1.29 1.83 0.32
C 0.91 -0.32 1.14
C -0.41 -0.45 0.44
H -2.91 -1.23 0.47
C 1.73 1.44 -2.28
O -0.92 -1.73 0.71
H 1.92 1.28 -3.31
C 1.53 1.63 -1.10
N 1.70 0.67 1.12
H -2.48 -2.95 0.33
H -1.11 0.32 0.81

**C#CC/N=C/[N+](=O)[O-], C4H4N2O2**

Vibrational wavenumbers, cm⁻¹: 34, 74, 136, 209, 248, 313, 360, 472, 589, 656, 682, 697, 775, 930, 951, 986, 1026, 1070, 1253, 1308, 1374, 1384, 1492, 1624, 1733, 2190, 3019, 3094, 3144, 3463
Zero-point energy: 50.4 kcal/mol
Entropy at 298.15 K (vibrations below 60 cm^-1 counted as 60): 373.8 J/(mol K)
Rotational constants (GHz): 6.318, 0.894, 0.864

12
C#CC/N=C/[N+](=O)[O-] C4H4N2O2
C -0.19 -0.73 0.98
O -0.98 0.76 -3.28
C -0.52 -0.01 -1.18
H -1.57 0.24 -1.05
C 1.11 0.78 2.75
N 0.31 -0.47 -0.37
O 1.04 0.02 -2.91
H 0.01 -1.78 1.18
N -0.10 0.27 -2.58
H -1.26 -0.56 1.07
H 1.63 1.38 3.45
C 0.53 0.09 1.95

**C#CC/N=C\[Si](C)(C)C, C7H13NSi**

Vibrational wavenumbers, cm⁻¹: 33, 52, 112, 133, 140, 144, 166, 191, 204, 216, 220, 251, 322, 388, 493, 555, 625, 644, 664, 682, 686, 704, 710, 764, 788, 852, 870, 880, 886, 971, 998, 1030, 1251, 1291, 1294, 1301, 1354, 1370, 1456, 1458, 1460, 1467, 1471, 1476, 1497, 1646, 2180, 3018, 3027, 3028, 3029, 3030, 3084, 3109, 3111, 3112, 3113, 3119, 3122, 3464
Zero-point energy: 112.5 kcal/mol
Entropy at 298.15 K (vibrations below 60 cm^-1 counted as 60): 465.4 J/(mol K)
Rotational constants (GHz): 2.204, 0.793, 0.746

22
C#CC/N=C\[Si](C)(C)C C7H13NSi
H 2.30 -1.00 1.95
H 0.98 -1.03 3.12
H -1.98 1.13 0.93
H -1.70 0.32 2.48
H -0.85 2.05 -2.37
C 1.44 -0.44 2.33
H -1.14 0.79 -1.17
H -1.10 -1.50 -0.60
C -0.45 1.13 -1.95
C -0.39 0.12 -3.00
H -0.88 1.84 2.11
H 0.47 -2.21 -0.25
C -0.37 -1.66 0.19
H -0.29 -1.48 -4.61
H 2.21 1.24 0.03
N 0.89 1.42 -1.44
C 1.20 0.98 -0.28
C -1.22 0.90 1.68
Si 0.22 -0.07 0.97
H 1.82 0.48 2.78
H -0.82 -2.30 0.95
C -0.34 -0.73 -3.85